Distorted molecules: calculated positions (nm), relaxed positions (nm), forces (kJ/mol/nm, ±9) and work on the way back, half of force times distance (kJ/mol); atoms in the order of the SMILES, hydrogens last

FC/C=C\[C@H]1C[C@H]1c1ccncc1

25
positions, relaxed positions, forces, work
F 0.3432 0.2146 0.1588 0.3432 0.2146 0.1588 -1 -3 1 0.0
C 0.3484 0.0968 0.0843 0.3484 0.0968 0.0843 6 -10 27 0.0
C 0.2368 0.0069 0.1247 0.2368 0.0069 0.1247 9 -6 18 0.0
C 0.1361 -0.0332 0.0464 0.1361 -0.0332 0.0464 -12 8 -4 0.0
C 0.1130 0.0032 -0.0943 0.1130 0.0032 -0.0943 5 -23 -29 0.0
C 0.0527 -0.1004 -0.1866 0.0527 -0.1004 -0.1866 21 -3 -7 0.0
C -0.0300 0.0165 -0.1444 -0.0300 0.0165 -0.1444 -30 5 21 0.0
C -0.1446 0.0008 -0.0506 -0.1446 0.0008 -0.0506 440 1451 546 0.0
C -0.2263 -0.1116 -0.0512 -0.2263 -0.1116 -0.0512 -1535 -416 1103 0.0
C -0.3325 -0.1191 0.0384 -0.3325 -0.1191 0.0384 -536 1974 1794 0.0
N -0.3675 -0.0048 0.1448 -0.3617 -0.0239 0.1270 -1070 -7636 -4046 105.8
C -0.2828 0.0840 0.1271 -0.2828 0.0840 0.1271 1278 4415 1739 0.0
C -0.1748 0.1009 0.0416 -0.1748 0.1009 0.0416 942 -846 -1385 0.0
H 0.4451 0.0509 0.1051 0.4451 0.0509 0.1051 -5 5 -7 0.0
H 0.3441 0.1245 -0.0206 0.3441 0.1245 -0.0206 -1 8 -19 0.0
H 0.2396 -0.0279 0.2272 0.2396 -0.0279 0.2272 -3 9 -11 0.0
H 0.0620 -0.0995 0.0898 0.0620 -0.0995 0.0898 10 0 1 0.0
H 0.1834 0.0715 -0.1396 0.1834 0.0715 -0.1396 -9 -12 8 0.0
H 0.0299 -0.1962 -0.1420 0.0299 -0.1962 -0.1420 5 -8 2 0.0
H 0.0883 -0.1046 -0.2884 0.0883 -0.1046 -0.2884 -3 -3 3 0.0
H -0.0438 0.0943 -0.2182 -0.0438 0.0943 -0.2182 2 7 -7 0.0
H -0.2083 -0.1926 -0.1207 -0.2083 -0.1926 -0.1207 -75 -32 37 0.0
H -0.3970 -0.2060 0.0390 -0.3970 -0.2060 0.0390 -81 219 206 0.0
H -0.3071 0.1606 0.1997 -0.3071 0.1606 0.1997 713 915 -42 0.0
H -0.1138 0.1900 0.0478 -0.1138 0.1900 0.0478 -71 -19 52 0.0

Sum of the work: 105.8 kJ/mol. Energy above the relaxed shape: 128.9 kJ/mol

C=C(CO/C=C\Cl)S(C)(=O)=O

20
positions, relaxed positions, forces, work
C 0.2570 -0.0776 0.0337 0.2580 -0.0823 0.0388 -7452 -1511 7016 17.7
C 0.1196 -0.0648 0.0084 0.1288 -0.0732 0.0080 7187 -143 -1326 33.9
C 0.0788 -0.0428 -0.1322 0.0754 -0.0504 -0.1299 -5216 -2441 1902 20.3
O -0.0141 0.0697 -0.1392 -0.0052 0.0669 -0.1342 8053 -1289 503 38.9
C -0.1342 0.0452 -0.1599 -0.1378 0.0484 -0.1542 -3341 -1735 -386 2.1
C -0.2083 0.1485 -0.1532 -0.2248 0.1491 -0.1491 -8789 2577 -1121 71.0
Cl -0.1807 0.3133 -0.1227 -0.1770 0.3108 -0.1146 992 338 145 2.0
S 0.0235 -0.1098 0.1326 0.0091 -0.1017 0.1359 -7793 7067 -3505 78.9
C -0.0431 0.0596 0.1835 -0.0413 0.0597 0.1859 2727 -1459 1025 3.6
O 0.0672 -0.1668 0.2438 0.0755 -0.1628 0.2472 4931 -4116 7248 24.6
O -0.0884 -0.1678 0.0712 -0.1023 -0.1668 0.0727 -1917 -1824 -1819 11.0
H 0.3214 -0.0676 -0.0337 0.3337 -0.0683 -0.0371 5242 992 -5231 40.8
H 0.2835 -0.1148 0.1400 0.2892 -0.1059 0.1395 -88 756 -1968 3.6
H 0.1593 -0.0339 -0.1935 0.1586 -0.0358 -0.1986 1993 694 -1719 3.0
H 0.0194 -0.1463 -0.1558 0.0173 -0.1369 -0.1618 1140 2429 -5 10.2
H -0.1814 -0.0513 -0.1675 -0.1718 -0.0526 -0.1728 446 -364 -213 2.9
H -0.3308 0.1407 -0.1755 -0.3298 0.1335 -0.1662 3464 -313 655 5.9
H -0.1217 0.0402 0.2564 -0.1171 0.0438 0.2624 64 73 -177 -0.3
H 0.0471 0.1090 0.2295 0.0447 0.1114 0.2274 -1068 -218 -182 1.2
H -0.0715 0.1132 0.0973 -0.0827 0.1132 0.1009 -576 487 -843 1.7

Sum of the work: 373.3 kJ/mol. Energy above the relaxed shape: 367.2 kJ/mol

C=C(Cl)/C=C\[S@](C)=O

15
positions, relaxed positions, forces, work
C -0.2986 0.0424 -0.0311 -0.2986 0.0424 -0.0311 21 -35 -9 0.0
C -0.1688 0.0118 -0.0425 -0.1688 0.0118 -0.0425 -14 4 -10 0.0
Cl -0.1238 -0.1429 -0.1067 -0.1238 -0.1429 -0.1067 107 36 -4 0.0
C -0.0632 0.1033 -0.0024 -0.0632 0.1033 -0.0024 36 -58 -22 0.0
C 0.0700 0.0916 -0.0094 0.0700 0.0916 -0.0094 972 -45 -221 0.0
S 0.1912 -0.0256 -0.0834 0.1757 -0.0339 -0.0814 -14640 -7951 1417 147.9
C 0.1904 -0.1326 0.0689 0.1904 -0.1326 0.0689 649 546 -387 0.0
O 0.3055 0.0352 -0.0984 0.3055 0.0352 -0.0984 13049 7181 -980 0.0
H -0.3270 0.1388 0.0082 -0.3270 0.1388 0.0082 -6 14 11 0.0
H -0.3758 -0.0268 -0.0606 -0.3758 -0.0268 -0.0606 3 3 -5 0.0
H -0.1013 0.1952 0.0408 -0.1013 0.1952 0.0408 -1 -16 17 0.0
H 0.1329 0.1727 0.0256 0.1329 0.1727 0.0256 -185 288 144 0.0
H 0.0936 -0.1752 0.0942 0.0936 -0.1752 0.0942 -42 216 -275 0.0
H 0.2624 -0.2111 0.0468 0.2624 -0.2111 0.0468 29 -67 109 0.0
H 0.2279 -0.0684 0.1483 0.2279 -0.0684 0.1483 21 -118 215 0.0

Sum of the work: 147.9 kJ/mol. Energy above the relaxed shape: 123.8 kJ/mol

C#C[C@H]1N[C@@H]1CCO

17
positions, relaxed positions, forces, work
C 0.2902 -0.0142 -0.2089 0.2992 -0.0194 -0.2097 2824 -362 -2806 14.8
C 0.2161 -0.0049 -0.1188 0.2137 -0.0110 -0.1251 -1857 6 1473 -2.4
C 0.1128 0.0044 -0.0259 0.1107 0.0016 -0.0252 -2602 108 1705 3.2
N 0.0212 0.1229 -0.0324 0.0231 0.1209 -0.0288 -275 -1096 892 2.4
C -0.0377 -0.0110 -0.0666 -0.0316 -0.0106 -0.0661 2321 656 -1326 6.9
C -0.1397 -0.0764 0.0228 -0.1371 -0.0701 0.0236 747 2869 1071 10.4
C -0.1343 -0.0211 0.1724 -0.1299 -0.0250 0.1688 2517 -3446 -1624 15.2
O -0.1588 0.1087 0.1834 -0.1622 0.1116 0.1847 -1959 2254 888 7.2
H 0.3656 -0.0265 -0.2823 0.3747 -0.0272 -0.2839 -13 68 -101 0.0
H 0.1374 -0.0274 0.0771 0.1390 -0.0282 0.0747 -198 367 -650 0.5
H 0.0428 0.1759 -0.1149 0.0445 0.1752 -0.1116 5 83 -422 -0.7
H -0.0473 -0.0253 -0.1780 -0.0461 -0.0273 -0.1722 -73 -33 1267 3.7
H -0.1251 -0.1796 0.0147 -0.1293 -0.1790 0.0190 -105 -1585 150 0.1
H -0.2343 -0.0436 -0.0129 -0.2355 -0.0428 -0.0151 -1012 -186 -417 1.0
H -0.2024 -0.0851 0.2267 -0.2025 -0.0812 0.2272 -288 346 462 0.8
H -0.0301 -0.0422 0.2088 -0.0311 -0.0467 0.2110 -694 -251 30 0.9
H -0.0991 0.1584 0.1290 -0.0995 0.1594 0.1289 660 201 -590 0.0

Sum of the work: 63.9 kJ/mol. Energy above the relaxed shape: 64.1 kJ/mol

CC[C@H]1C=C(c2ccc(C)cc2)C1

29
positions, relaxed positions, forces, work
C 0.4333 0.2071 -0.0073 0.4309 0.2130 -0.0067 -1799 1266 -2049 5.3
C 0.2850 0.2498 0.0189 0.2834 0.2466 0.0100 633 -4333 -5288 30.0
C 0.2091 0.1434 0.0883 0.2104 0.1442 0.0949 -108 -940 2110 6.5
C 0.0625 0.1471 0.1086 0.0599 0.1568 0.1047 -2513 1132 -1364 11.4
C 0.0303 0.0345 0.0369 0.0357 0.0381 0.0459 4088 1090 1568 20.1
C -0.0857 -0.0400 0.0120 -0.0833 -0.0386 0.0124 -982 3627 105 1.4
C -0.0778 -0.1575 -0.0476 -0.0715 -0.1639 -0.0479 5515 -2107 -388 24.2
C -0.1830 -0.2313 -0.0744 -0.1843 -0.2387 -0.0796 2689 -6422 -3509 31.1
C -0.2991 -0.1897 -0.0586 -0.3121 -0.1908 -0.0518 -10780 3823 2131 75.2
C -0.4389 -0.2763 -0.0840 -0.4339 -0.2732 -0.0822 4219 992 2691 14.5
C -0.3192 -0.0599 0.0016 -0.3238 -0.0649 0.0079 1726 135 -594 -6.2
C -0.2101 0.0273 0.0292 -0.2117 0.0100 0.0396 -579 -10680 -4716 68.3
C 0.1859 0.0017 0.0177 0.1827 0.0060 0.0266 -1308 946 3454 19.5
H 0.4789 0.2166 0.0810 0.4810 0.2099 0.0900 2163 -248 3347 18.2
H 0.4813 0.2818 -0.0702 0.4818 0.2867 -0.0685 -71 26 -235 -0.2
H 0.4519 0.1100 -0.0539 0.4435 0.1155 -0.0537 -556 85 290 2.6
H 0.2469 0.2520 -0.0883 0.2346 0.2521 -0.0877 -162 -103 848 1.2
H 0.2655 0.3442 0.0440 0.2728 0.3454 0.0557 -88 3551 1876 12.8
H 0.2482 0.1377 0.1922 0.2602 0.1336 0.1917 473 -517 -428 4.0
H -0.0057 0.2297 0.1483 -0.0038 0.2344 0.1452 1020 -1215 -296 -1.4
H 0.0237 -0.2062 -0.0661 0.0271 -0.2027 -0.0701 -1209 1012 296 -0.9
H -0.1858 -0.3305 -0.1249 -0.1728 -0.3355 -0.1264 1175 482 462 6.1
H -0.5186 -0.2154 -0.1050 -0.5197 -0.2100 -0.1048 -1670 1626 -470 5.3
H -0.4564 -0.3259 0.0137 -0.4605 -0.3358 0.0031 -5 -224 -920 6.0
H -0.4173 -0.3360 -0.1664 -0.4166 -0.3390 -0.1673 64 -1551 -1035 2.8
H -0.4190 -0.0360 0.0236 -0.4223 -0.0256 0.0295 -1080 699 257 6.2
H -0.2229 0.0996 0.0839 -0.2231 0.1072 0.0858 -998 7680 4927 34.0
H 0.2287 -0.0041 -0.0741 0.2159 0.0006 -0.0772 748 -37 -2972 -0.3
H 0.2302 -0.0803 0.0773 0.2194 -0.0810 0.0808 -605 207 -96 3.0

Sum of the work: 400.7 kJ/mol. Energy above the relaxed shape: 393.2 kJ/mol